Heats of reaction (computed, isolated molecules, 298.15 K, from a machine-learned potential, ±3 kJ/mol)

reaction	type	heat of reaction (kJ/mol)	ΔG (kJ/mol)	log10 K
NC(=S)Nc1ccccc1Cl + hydrogen chloride, Cl = NC(=S)Nc1ccccc1 + chlorine, ClCl	reverse of the chlorination of the aromatic ring	119.5	116.4	-20.4